Bond lengths and angles (calculated, isolated molecules, atoms numbered as in the SMILES, hydrogens last)

**C#Cc1ccc(-c2ccco2)s1**

| bond | length (Å) |
| --- | --- |
| C1#C2 | 1.208 |
| C2-C3 | 1.414 |
| C3:C4 | 1.373 |
| C4:C5 | 1.414 |
| C5:C6 | 1.373 |
| C6-C7 | 1.442 |
| C7:C8 | 1.363 |
| C8:C9 | 1.429 |
| C9:C10 | 1.355 |
| C10:O11 | 1.360 |
| C6:S12 | 1.720 |
| S12:C3 | 1.727 |
| O11:C7 | 1.362 |

| angle | value (degrees) |
| --- | --- |
| C1-C2-C3 | 179.1 |
| C2-C3-C4 | 128.4 |
| C2-C3-S12 | 120.5 |
| C4-C3-S12 | 111.1 |
| C3-C4-C5 | 112.8 |
| C4-C5-C6 | 112.7 |
| C5-C6-C7 | 127.8 |
| C5-C6-S12 | 111.4 |
| C7-C6-S12 | 120.8 |
| C6-C7-C8 | 133.3 |
| C6-C7-O11 | 116.5 |
| C8-C7-O11 | 110.2 |
| C7-C8-C9 | 106.2 |
| C8-C9-C10 | 106.1 |

**C#Cc1ccc(Br)s1**

| bond | length (Å) |
| --- | --- |
| C1#C2 | 1.207 |
| C2-C3 | 1.415 |
| C3:C4 | 1.373 |
| C4:C5 | 1.418 |
| C5:C6 | 1.365 |
| C6-Br7 | 1.865 |
| C6:S8 | 1.713 |
| S8:C3 | 1.729 |

| angle | value (degrees) |
| --- | --- |
| C1-C2-C3 | 179.1 |
| C2-C3-C4 | 128.2 |
| C2-C3-S8 | 120.5 |
| C4-C3-S8 | 111.2 |
| C3-C4-C5 | 113.1 |
| C4-C5-C6 | 111.6 |
| C5-C6-Br7 | 126.8 |
| C5-C6-S8 | 112.9 |
| Br7-C6-S8 | 120.3 |
| C6-S8-C3 | 91.2 |

**C#Cc1ccc(C2CCC2)s1**

| bond | length (Å) |
| --- | --- |
| C1#C2 | 1.208 |
| C2-C3 | 1.415 |
| C3:C4 | 1.372 |
| C4:C5 | 1.417 |
| C5:C6 | 1.370 |
| C6-C7 | 1.486 |
| C7-C8 | 1.551 |
| C8-C9 | 1.543 |
| C9-C10 | 1.543 |
| C6:S11 | 1.723 |
| S11:C3 | 1.727 |
| C10-C7 | 1.551 |

| angle | value (degrees) |
| --- | --- |
| C1-C2-C3 | 179.4 |
| C2-C3-C4 | 128.1 |
| C2-C3-S11 | 120.9 |
| C4-C3-S11 | 111.0 |
| C3-C4-C5 | 112.6 |
| C4-C5-C6 | 113.5 |
| C5-C6-C7 | 128.0 |
| C5-C6-S11 | 110.7 |
| C7-C6-S11 | 121.4 |
| C6-C7-C8 | 120.4 |
| C6-C7-C10 | 120.4 |
| C8-C7-C10 | 87.5 |
| C7-C8-C9 | 88.2 |
| C8-C9-C10 | 88.0 |